**Calculated enthalpies of homolysis (isolated molecules, 298.15 K, some bonds left out, ±1.9 kJ/mol)**

O=C(O)CCC(F)Cl

| bond | radicals formed | enthalpy of homolysis (kJ/mol) |
| --- | --- | --- |
| C-Cl | O=C(O)CC[CH]F + chlorine atom, [Cl] | 361 |
| C-C | [CH2]C(=O)O + [CH2]C(F)Cl | 367 |
| C-C | [CH2]CC(=O)O + F[CH]Cl | 388 |
| C-C | O=[C]O + [CH2]CC(F)Cl | 392 |
| C-H | O=C(O)[CH]CC(F)Cl + hydrogen atom, [H] | 399 |
| C-H | O=C(O)CC[C](F)Cl + hydrogen atom, [H] | 414 |
| C-H | O=C(O)C[CH]C(F)Cl + hydrogen atom, [H] | 423 |
| C-O | O=[C]CCC(F)Cl + hydroxyl radical, [OH] | 462 |
| O-H | [O]C(=O)CCC(F)Cl + hydrogen atom, [H] | 465 |
| C-F | O=C(O)CC[CH]Cl + fluorine atom, [F] | 470 |

N#CCC(CF)N=O

| bond | radicals formed | enthalpy of homolysis (kJ/mol) |
| --- | --- | --- |
| C-N | N#CC[CH]CF + [N]=O | 157 |
| C-C | [CH2]C#N + O=N[CH]CF | 213 |
| C-C | N#CC[CH]N=O + [CH2]F | 251 |
| C-H | N#CC[C](CF)N=O + hydrogen atom, [H] | 290 |
| C-H | N#C[CH]C(CF)N=O + hydrogen atom, [H] | 388 |
| C-H | N#CCC([CH]F)N=O + hydrogen atom, [H] | 405 |

C=CC#Cc1nccs1

| bond | radicals formed | enthalpy of homolysis (kJ/mol) |
| --- | --- | --- |
| C-H | C=[C]C#Cc1nccs1 + hydrogen atom, [H] | 409 |
| C-H | [CH]=CC#Cc1nccs1 + hydrogen atom, [H] | 473 |
| C-H | C=CC#Cc1n[c]cs1 + hydrogen atom, [H] | 479 |
| C-H | C=CC#Cc1nc[c]s1 + hydrogen atom, [H] | 495 |
| C-C | [C]#CC=C + [c]1nccs1 | 569 |
| C-C | vinyl radical, [CH]=C + [C]#Cc1nccs1 | 570 |